Effects of one substituent, computed (gas phase, 298.15 K, from a machine-learned potential, ±0.03 eV):

Bond dissociation enthalpy

{"substituent": "methylsulfonyl", "molecule": "CS(=O)(=O)CNc1cccc(CN)c1", "product": "CS(=O)(=O)CNc1[c]c(CN)ccc1 + [H]", "bond_dissociation_enthalpy_ev": 4.854}
{"substituent": "tert-butyl", "molecule": "CC(C)(C)CNc1cccc(CN)c1", "product": "CC(C)(C)CNc1[c]c(CN)ccc1 + [H]", "bond_dissociation_enthalpy_ev": 4.862}
{"substituent": "hydroxy", "molecule": "NCc1cccc(NCO)c1", "product": "NCc1[c]c(NCO)ccc1 + [H]", "bond_dissociation_enthalpy_ev": 4.867}
{"substituent": "methylthio", "molecule": "CSCNc1cccc(CN)c1", "product": "CSCNc1[c]c(CN)ccc1 + [H]", "bond_dissociation_enthalpy_ev": 4.868}
{"substituent": "methyl", "molecule": "CCNc1cccc(CN)c1", "product": "CCNc1[c]c(CN)ccc1 + [H]", "bond_dissociation_enthalpy_ev": 4.875}
{"substituent": "benzyl", "molecule": "NCc1cccc(NCCc2ccccc2)c1", "product": "NCc1[c]c(NCCc2ccccc2)ccc1 + [H]", "bond_dissociation_enthalpy_ev": 4.879}
{"substituent": "H", "molecule": "CNc1cccc(CN)c1", "product": "CNc1[c]c(CN)ccc1 + [H]", "bond_dissociation_enthalpy_ev": 4.879}
{"substituent": "bromo", "molecule": "NCc1cccc(NCBr)c1", "product": "NCc1[c]c(NCBr)ccc1 + [H]", "bond_dissociation_enthalpy_ev": 4.880}
{"substituent": "methoxycarbonyl", "molecule": "COC(=O)CNc1cccc(CN)c1", "product": "COC(=O)CNc1[c]c(CN)ccc1 + [H]", "bond_dissociation_enthalpy_ev": 4.881}
{"substituent": "chloro", "molecule": "NCc1cccc(NCCl)c1", "product": "NCc1[c]c(NCCl)ccc1 + [H]", "bond_dissociation_enthalpy_ev": 4.881}
{"substituent": "trifluoromethyl", "molecule": "NCc1cccc(NCC(F)(F)F)c1", "product": "NCc1[c]c(NCC(F)(F)F)ccc1 + [H]", "bond_dissociation_enthalpy_ev": 4.883}
{"substituent": "hydroxymethyl", "molecule": "NCc1cccc(NCCO)c1", "product": "NCc1[c]c(NCCO)ccc1 + [H]", "bond_dissociation_enthalpy_ev": 4.884}
{"substituent": "fluoro", "molecule": "NCc1cccc(NCF)c1", "product": "NCc1[c]c(NCF)ccc1 + [H]", "bond_dissociation_enthalpy_ev": 4.886}
{"substituent": "isopropyl", "molecule": "CC(C)CNc1cccc(CN)c1", "product": "CC(C)CNc1[c]c(CN)ccc1 + [H]", "bond_dissociation_enthalpy_ev": 4.889}
{"substituent": "carboxy", "molecule": "NCc1cccc(NCC(=O)O)c1", "product": "NCc1[c]c(NCC(=O)O)ccc1 + [H]", "bond_dissociation_enthalpy_ev": 4.890}
{"substituent": "formyl", "molecule": "NCc1cccc(NCC=O)c1", "product": "NCc1[c]c(NCC=O)ccc1 + [H]", "bond_dissociation_enthalpy_ev": 4.890}
{"substituent": "nitro", "molecule": "NCc1cccc(NC[N+](=O)[O-])c1", "product": "NCc1[c]c(NC[N+](=O)[O-])ccc1 + [H]", "bond_dissociation_enthalpy_ev": 4.895}
{"substituent": "methoxy", "molecule": "COCNc1cccc(CN)c1", "product": "COCNc1[c]c(CN)ccc1 + [H]", "bond_dissociation_enthalpy_ev": 4.899}
{"substituent": "acetoxy", "molecule": "CC(=O)OCNc1cccc(CN)c1", "product": "CC(=O)OCNc1[c]c(CN)ccc1 + [H]", "bond_dissociation_enthalpy_ev": 4.910}
{"substituent": "acetamido", "molecule": "CC(=O)NCNc1cccc(CN)c1", "product": "CC(=O)NCNc1[c]c(CN)ccc1 + [H]", "bond_dissociation_enthalpy_ev": 4.956}

Proton affinity

{"substituent": "phenoxy", "molecule": "c1ccc(OCSSCOc2ccccc2)cc1", "product": "c1ccc(OCS[SH+]COc2ccccc2)cc1", "proton_affinity_ev": 8.400}
{"substituent": "H", "molecule": "CSSCOc1ccccc1", "product": "C[SH+]SCOc1ccccc1", "proton_affinity_ev": 8.450}
{"substituent": "4-chlorophenyl", "molecule": "Clc1ccc(CSSCOc2ccccc2)cc1", "product": "Clc1ccc(C[SH+]SCOc2ccccc2)cc1", "proton_affinity_ev": 8.492}
{"substituent": "methylthio", "molecule": "CSCSSCOc1ccccc1", "product": "CSC[SH+]SCOc1ccccc1", "proton_affinity_ev": 8.514}
{"substituent": "silyl", "molecule": "[SiH3]CSSCOc1ccccc1", "product": "[SiH3]C[SH+]SCOc1ccccc1", "proton_affinity_ev": 8.545}
{"substituent": "2-thienyl", "molecule": "c1ccc(OCSSCc2cccs2)cc1", "product": "c1ccc(OCS[SH+]Cc2cccs2)cc1", "proton_affinity_ev": 8.608}
{"substituent": "hydroxymethyl", "molecule": "OCCSSCOc1ccccc1", "product": "OCC[SH+]SCOc1ccccc1", "proton_affinity_ev": 8.702}